Calculated positions (bohr) and forces (hartree/bohr, ±0.00018), distorted molecules. Atoms in the order of the SMILES, hydrogens last

## CC[C@H]1CC[C@@H](F)C1=O

Energy above the relaxed shape: 0.0098 hartree

| atom | x (bohr) | y (bohr) | z (bohr) | Fx (hartree/bohr) | Fy (hartree/bohr) | Fz (hartree/bohr) |
| --- | --- | --- | --- | --- | --- | --- |
| C1 | 0.687 | -4.259 | 0.712 | -0.0134 | -0.0023 | -0.0090 |
| C2 | -1.701 | -2.754 | 0.988 | -0.0481 | -0.0085 | 0.0196 |
| C3 | -1.514 | 0.075 | 0.377 | -0.0213 | -0.0285 | -0.0194 |
| C4 | 0.315 | 1.574 | 1.883 | 0.0139 | 0.0158 | 0.0239 |
| C5 | 0.911 | 3.842 | 0.201 | 0.0181 | -0.0042 | -0.0085 |
| C6 | 1.168 | 2.703 | -2.397 | -0.0072 | 0.0020 | -0.0213 |
| F7 | 3.588 | 1.691 | -2.741 | -0.0074 | 0.0000 | 0.0042 |
| C8 | -0.778 | 0.481 | -2.416 | 0.0156 | 0.0108 | 0.0117 |
| O9 | -1.487 | -0.649 | -4.254 | -0.0008 | 0.0008 | 0.0041 |
| H10 | 1.367 | -4.044 | -1.201 | 0.0082 | -0.0017 | -0.0034 |
| H11 | 0.314 | -6.236 | 1.071 | -0.0008 | -0.0046 | -0.0011 |
| H12 | 2.034 | -3.657 | 2.055 | 0.0207 | 0.0064 | 0.0113 |
| H13 | -2.512 | -2.989 | 3.016 | 0.0132 | 0.0050 | -0.0324 |
| H14 | -3.192 | -3.580 | -0.311 | 0.0157 | 0.0096 | 0.0145 |
| H15 | -3.442 | 0.865 | 0.478 | 0.0049 | 0.0004 | 0.0035 |
| H16 | 2.040 | 0.455 | 2.240 | -0.0068 | 0.0065 | -0.0006 |
| H17 | -0.459 | 2.220 | 3.718 | 0.0049 | -0.0077 | -0.0088 |
| H18 | -0.641 | 5.151 | 0.202 | -0.0094 | 0.0066 | -0.0006 |
| H19 | 2.633 | 4.899 | 0.611 | -0.0018 | -0.0023 | 0.0061 |
| H20 | 0.828 | 4.006 | -3.983 | 0.0018 | -0.0043 | 0.0062 |

## CS(=O)(=O)/C=N/OC(=O)Cc1ccco1

Energy above the relaxed shape: 0.2136 hartree

| atom | x (bohr) | y (bohr) | z (bohr) | Fx (hartree/bohr) | Fy (hartree/bohr) | Fz (hartree/bohr) |
| --- | --- | --- | --- | --- | --- | --- |
| C1 | 5.929 | -5.858 | 0.133 | 0.0249 | -0.0049 | 0.0764 |
| S2 | 5.791 | -5.544 | 3.626 | -0.0776 | 0.2063 | -0.1730 |
| O3 | 7.717 | -4.220 | 4.600 | 0.1388 | 0.0481 | 0.0545 |
| O4 | 4.520 | -7.358 | 4.668 | -0.1030 | -0.2239 | 0.1129 |
| C5 | 3.182 | -2.921 | 3.922 | 0.0152 | -0.0082 | -0.0371 |
| N6 | 2.300 | -1.930 | 1.904 | 0.0968 | -0.1022 | -0.0258 |
| O7 | 0.693 | -0.207 | 2.169 | -0.0751 | 0.0752 | 0.0623 |
| C8 | -0.458 | 0.648 | 0.165 | -0.0063 | 0.0168 | -0.1249 |
| O9 | 0.099 | 0.043 | -2.123 | -0.0289 | 0.0250 | 0.1047 |
| C10 | -2.466 | 2.849 | 0.925 | 0.1130 | -0.0186 | 0.0143 |
| C11 | -3.634 | 3.666 | -1.302 | -0.1152 | 0.0583 | -0.0710 |
| C12 | -3.895 | 6.039 | -2.741 | 0.0194 | -0.1030 | 0.0533 |
| C13 | -5.940 | 5.551 | -4.411 | 0.0667 | 0.2027 | -0.0951 |
| C14 | -6.939 | 3.463 | -4.046 | -0.0145 | -0.1089 | 0.0709 |
| O15 | -5.890 | 2.127 | -1.997 | 0.0371 | 0.0403 | -0.0197 |
| H16 | 7.396 | -7.221 | 0.217 | 0.0197 | -0.0147 | -0.0195 |
| H17 | 6.508 | -4.040 | -0.440 | -0.0001 | 0.0150 | -0.0177 |
| H18 | 4.207 | -6.685 | -0.327 | -0.0287 | -0.0042 | -0.0170 |
| H19 | 2.528 | -2.253 | 5.710 | 0.0002 | -0.0007 | 0.0196 |
| H20 | -1.212 | 4.360 | 1.766 | -0.0060 | -0.0088 | -0.0186 |
| H21 | -3.304 | 2.326 | 2.629 | -0.0376 | -0.0167 | 0.0169 |
| H22 | -2.304 | 7.234 | -2.704 | 0.0044 | 0.0236 | -0.0057 |
| H23 | -6.281 | 7.192 | -6.301 | 0.0030 | -0.0610 | 0.0646 |
| H24 | -8.284 | 2.629 | -5.090 | -0.0466 | -0.0353 | -0.0256 |

## C/C(Cl)=C/O

Energy above the relaxed shape: 0.0156 hartree

| atom | x (bohr) | y (bohr) | z (bohr) | Fx (hartree/bohr) | Fy (hartree/bohr) | Fz (hartree/bohr) |
| --- | --- | --- | --- | --- | --- | --- |
| C1 | -2.251 | 1.517 | -0.226 | 0.0573 | 0.0229 | 0.0109 |
| C2 | -0.265 | -0.466 | -0.245 | -0.0038 | -0.0010 | -0.0102 |
| Cl3 | -1.255 | -3.217 | -1.870 | 0.0122 | 0.0066 | 0.0094 |
| C4 | 2.058 | -0.194 | 0.715 | 0.0183 | -0.0725 | -0.0244 |
| O5 | 3.999 | -2.111 | 0.602 | -0.0484 | 0.0128 | -0.0103 |
| H6 | -2.868 | 2.108 | -2.002 | -0.0066 | 0.0038 | -0.0336 |
| H7 | -3.775 | 1.001 | 0.810 | -0.0488 | -0.0204 | 0.0318 |
| H8 | -1.461 | 3.190 | 0.700 | -0.0003 | -0.0007 | -0.0005 |
| H9 | 2.686 | 1.433 | 1.619 | 0.0080 | 0.0244 | 0.0134 |
| H10 | 3.209 | -3.587 | -0.273 | 0.0120 | 0.0242 | 0.0136 |

## Cc1ccc(C[C@](N)(C#N)C(F)F)cc1

Energy above the relaxed shape: 0.3695 hartree

| atom | x (bohr) | y (bohr) | z (bohr) | Fx (hartree/bohr) | Fy (hartree/bohr) | Fz (hartree/bohr) |
| --- | --- | --- | --- | --- | --- | --- |
| C1 | 0.473 | -3.434 | -7.572 | 0.0527 | -0.0749 | 0.0783 |
| C2 | 0.708 | -2.286 | -4.461 | -0.0116 | -0.0761 | -0.1033 |
| C3 | -0.275 | -3.959 | -2.532 | 0.0599 | 0.0835 | -0.0174 |
| C4 | 0.278 | -2.877 | -0.083 | -0.1104 | -0.1809 | -0.0016 |
| C5 | 1.026 | -0.637 | 0.442 | 0.0795 | 0.0739 | -0.1298 |
| C6 | 1.180 | 0.366 | 2.802 | -0.0016 | 0.1214 | 0.0665 |
| C7 | -1.041 | 2.168 | 3.599 | -0.0158 | -0.0556 | -0.0352 |
| N8 | -3.429 | 0.945 | 3.187 | 0.0992 | -0.1197 | -0.0157 |
| C9 | -1.149 | 4.329 | 1.791 | -0.0176 | -0.5105 | 0.2005 |
| N10 | -0.956 | 6.167 | 1.334 | 0.0460 | 0.5379 | -0.1607 |
| C11 | -1.012 | 2.515 | 6.461 | 0.0207 | 0.3033 | -0.1864 |
| F12 | 1.484 | 4.382 | 6.854 | -0.0468 | -0.0546 | -0.0056 |
| F13 | -2.780 | 4.335 | 7.011 | 0.0049 | -0.0363 | 0.0061 |
| C14 | 2.214 | 0.688 | -1.738 | -0.0254 | 0.0514 | -0.0176 |
| C15 | 2.014 | 0.033 | -4.400 | -0.0007 | 0.0107 | 0.0671 |
| H16 | 0.586 | -1.767 | -8.444 | -0.0191 | 0.0605 | -0.0500 |
| H17 | 2.724 | -4.328 | -8.341 | -0.0730 | 0.0148 | 0.0313 |
| H18 | -1.234 | -4.805 | -7.739 | 0.0360 | 0.0295 | -0.0064 |
| H19 | -1.009 | -5.814 | -3.075 | 0.0026 | 0.0108 | 0.0114 |
| H20 | -0.649 | -4.268 | 1.394 | 0.0260 | 0.0354 | -0.0133 |
| H21 | 2.695 | 1.689 | 3.318 | 0.0109 | -0.0073 | -0.0195 |
| H22 | 1.400 | -0.977 | 4.079 | -0.0009 | -0.0654 | 0.0643 |
| H23 | -4.691 | 1.986 | 3.579 | -0.1207 | 0.0864 | 0.0234 |
| H24 | -3.539 | -0.101 | 1.581 | -0.0039 | 0.0095 | 0.0059 |
| H25 | -0.790 | 1.333 | 7.633 | 0.0252 | -0.1756 | 0.1592 |
| H26 | 2.655 | 2.745 | -1.436 | 0.0074 | -0.0238 | 0.0056 |
| H27 | 2.774 | 1.460 | -6.031 | -0.0233 | -0.0481 | 0.0427 |

## CC#CC[C@](O)(NC(C)=O)OC

Energy above the relaxed shape: 0.0407 hartree

| atom | x (bohr) | y (bohr) | z (bohr) | Fx (hartree/bohr) | Fy (hartree/bohr) | Fz (hartree/bohr) |
| --- | --- | --- | --- | --- | --- | --- |
| C1 | -4.792 | 1.446 | 5.921 | 0.0321 | 0.0377 | -0.0165 |
| C2 | -2.237 | 1.557 | 4.584 | -0.1013 | -0.0015 | 0.0561 |
| C3 | -0.137 | 1.634 | 3.892 | 0.0994 | 0.0061 | -0.0596 |
| C4 | 2.332 | 1.769 | 2.427 | -0.0087 | -0.0472 | 0.0402 |
| C5 | 2.485 | -0.069 | 0.191 | -0.0342 | 0.0262 | -0.0290 |
| O6 | 4.682 | 0.330 | -1.103 | 0.0127 | 0.0070 | -0.0327 |
| N7 | 0.212 | 0.495 | -1.429 | 0.0998 | -0.0157 | -0.0873 |
| C8 | 0.246 | 0.440 | -4.079 | -0.0364 | 0.0171 | 0.0605 |
| C9 | -2.263 | 1.074 | -5.313 | -0.0049 | -0.0365 | 0.0033 |
| O10 | 2.122 | -0.030 | -5.255 | 0.0314 | -0.0097 | -0.0280 |
| O11 | 2.256 | -2.417 | 1.071 | -0.0032 | -0.0706 | 0.0106 |
| C12 | 2.427 | -4.524 | -0.788 | 0.0371 | 0.0295 | 0.0332 |
| H13 | -5.248 | 3.344 | 6.817 | 0.0072 | -0.0242 | -0.0124 |
| H14 | -4.746 | 0.035 | 7.364 | -0.0028 | -0.0098 | 0.0057 |
| H15 | -6.155 | 1.073 | 4.459 | -0.0112 | -0.0048 | 0.0014 |
| H16 | 3.851 | 1.070 | 3.703 | -0.0063 | 0.0128 | -0.0074 |
| H17 | 2.704 | 3.586 | 1.739 | 0.0053 | 0.0267 | -0.0058 |
| H18 | 4.454 | 0.148 | -3.014 | -0.0068 | 0.0018 | 0.0388 |
| H19 | -1.295 | 0.780 | -0.606 | -0.0847 | 0.0164 | 0.0479 |
| H20 | -1.975 | 2.459 | -6.742 | 0.0042 | 0.0078 | -0.0137 |
| H21 | -2.940 | -0.775 | -6.225 | 0.0045 | 0.0305 | 0.0132 |
| H22 | -3.619 | 1.840 | -3.957 | 0.0000 | -0.0072 | -0.0025 |
| H23 | 2.333 | -6.321 | 0.176 | 0.0025 | 0.0036 | 0.0109 |
| H24 | 4.224 | -4.312 | -1.767 | -0.0008 | -0.0039 | 0.0006 |
| H25 | 0.975 | -4.480 | -2.087 | -0.0350 | 0.0080 | -0.0274 |

## CC(C)(C)[C@H]1N[C@@H]1CN

Energy above the relaxed shape: 0.1437 hartree

| atom | x (bohr) | y (bohr) | z (bohr) | Fx (hartree/bohr) | Fy (hartree/bohr) | Fz (hartree/bohr) |
| --- | --- | --- | --- | --- | --- | --- |
| C1 | -1.564 | -2.511 | -2.598 | -0.0293 | -0.0769 | -0.0250 |
| C2 | -0.968 | 0.021 | -2.186 | 0.0650 | 0.1264 | 0.0130 |
| C3 | 1.425 | 0.835 | -3.757 | -0.0182 | -0.0507 | -0.0571 |
| C4 | -2.956 | 2.163 | -2.964 | -0.0105 | -0.1199 | 0.0190 |
| C5 | -0.255 | 0.569 | 0.561 | 0.0129 | 0.0074 | 0.0496 |
| N6 | -2.113 | -0.387 | 2.451 | 0.0445 | -0.0291 | -0.0231 |
| C7 | 0.737 | -1.325 | 2.600 | -0.1588 | -0.0741 | -0.1852 |
| C8 | 2.327 | -1.165 | 4.585 | 0.0524 | 0.0927 | 0.0227 |
| N9 | 2.052 | 1.723 | 5.319 | 0.0621 | -0.0362 | 0.0996 |
| H10 | -3.091 | -3.117 | -1.371 | -0.0029 | -0.0025 | 0.0031 |
| H11 | -0.025 | -3.999 | -2.455 | -0.0138 | 0.0251 | -0.0050 |
| H12 | -2.347 | -2.395 | -4.488 | -0.0010 | -0.0218 | -0.0101 |
| H13 | 1.266 | 0.410 | -6.033 | -0.0071 | 0.0185 | 0.0548 |
| H14 | 2.191 | 2.649 | -3.440 | -0.0004 | 0.0238 | 0.0035 |
| H15 | 2.851 | -0.503 | -3.339 | 0.0221 | -0.0133 | 0.0109 |
| H16 | -2.172 | 3.845 | -2.823 | 0.0295 | 0.0808 | 0.0204 |
| H17 | -4.663 | 1.698 | -2.027 | -0.0175 | 0.0136 | 0.0221 |
| H18 | -3.457 | 1.904 | -4.831 | -0.0038 | -0.0081 | -0.0476 |
| H19 | 0.564 | 2.465 | 0.963 | -0.0142 | -0.0094 | -0.0078 |
| H20 | -2.225 | 0.742 | 3.889 | -0.0054 | 0.0374 | 0.0302 |
| H21 | 0.374 | -3.342 | 1.576 | 0.0251 | 0.0402 | 0.0344 |
| H22 | 4.119 | -1.675 | 3.754 | 0.0173 | -0.0028 | 0.0173 |
| H23 | 1.660 | -2.254 | 6.049 | -0.0033 | -0.0243 | 0.0396 |
| H24 | 3.415 | 2.778 | 4.476 | 0.0005 | -0.0047 | -0.0137 |
| H25 | 3.120 | 1.663 | 7.331 | -0.0452 | 0.0076 | -0.0660 |